A relaxed molecule, calculated positions (Å). Atoms in the order of the SMILES, hydrogens last

atom x y z
C1 -0.959 1.971 -1.552
C2 -0.672 0.476 -1.379
C3 -1.972 -0.262 -1.082
C4 -0.062 -0.065 -2.678
C5 0.341 0.313 -0.281
C6 0.196 -0.388 0.853
C7 1.238 -0.485 1.852
C8 1.126 -1.178 2.999
C9 2.232 -1.225 3.953
O10 2.202 -1.831 5.003
H11 -0.045 2.519 -1.780
H12 -1.392 2.391 -0.644
H13 -1.661 2.126 -2.372
H14 -1.803 -1.333 -0.971
H15 -2.674 -0.118 -1.904
H16 -2.440 0.110 -0.171
H17 0.156 -1.129 -2.591
H18 0.864 0.456 -2.919
H19 -0.758 0.078 -3.506
H20 1.286 0.827 -0.447
H21 -0.728 -0.915 1.059
H22 2.169 0.041 1.650
H23 0.224 -1.719 3.254
H24 3.133 -0.657 3.654

Bonds of each atom but hydrogen, with their lengths:
C1: C2 1.532, H11 1.090, H12 1.090, H13 1.091
C2: C1 1.532, C3 1.524, C4 1.534, C5 1.503
C3: C2 1.524, H14 1.090, H15 1.091, H16 1.090
C4: C2 1.534, H17 1.090, H18 1.089, H19 1.091
C5: C2 1.503, C6 1.341, H20 1.088
C6: C5 1.341, C7 1.447, H21 1.083
C7: C6 1.447, C8 1.345, H22 1.088
C8: C7 1.345, C9 1.461, H23 1.082
C9: C8 1.461, O10 1.213, H24 1.106
O10: C9 1.213

Double bonds: C5=C6, C7=C8, C9=O10

SMILES: CC(C)(C)/C=C/C=C/C=O